Enthalpies of isomers (calculated, isolated molecules, 298.15 K)

**C9H18N2 (±0.9 kJ/mol)**

isomer	relative enthalpy (kJ/mol)
NN[C@@H]1CC[C@@H]2CCCC[C@H]21	0.0
NN[C@@H]1CC[C@H]2CCCC[C@H]21	0.6
NN[C@@H]1CC[C@H]2CCCC[C@@H]21	3.1
NN[C@@H]1CC[C@@H]2CCCC[C@@H]21	5.3

**C3H6N6O2 (±2 kJ/mol)**

isomer	relative enthalpy (kJ/mol)
COC(=O)NNc1nn[nH]n1	0.0
COC(=O)NNc1nnn[nH]1	7.7
COC(=O)N(N)c1nn[nH]n1	22.8

**C10H19F3OSi (±3 kJ/mol)**

isomer	relative enthalpy (kJ/mol)
C[Si](C)(C)[C@H]1CC[C@H](OC(F)(F)F)CC1	0.0
C[Si](C)(C)C1(OC(F)(F)F)CCCCC1	30.9